Geometry and vibrations of CC(C)(C)C[C@@H](C(=O)NCN)C1CC1, C11H22N2O (calculated, isolated molecules, Å, at the energy minimum)

36
CC(C)(C)C[C@@H](C(=O)NCN)C1CC1
H 1.9515 1.5360 -0.7769
H -0.0472 0.2572 -1.8482
H -1.8568 -2.2378 -0.4452
C -3.0677 -0.7129 0.5704
N -0.3581 0.7973 2.0059
C 0.3045 -0.6131 -1.2898
C 1.8391 -0.5888 -1.2196
H 2.0800 0.5071 0.6506
H -2.1069 2.8403 1.8397
H 2.0494 -2.0233 0.4136
C -2.9149 -0.3679 -0.8881
C 2.3599 -0.4613 -2.6506
H 3.4507 -0.4793 -2.6667
H -3.5537 -0.8695 -1.5986
C -1.8633 -1.1843 -0.1954
H 0.0378 -1.3081 0.7432
H -3.8068 -1.4483 0.8496
H 2.0275 -2.7522 -1.1959
H 0.0105 -1.4976 -1.8625
C 2.3536 0.5946 -0.4018
C -0.4608 -0.6391 0.0357
H -2.9366 0.0911 1.2799
H -0.0963 1.8995 3.7255
N -1.7821 2.6515 2.7787
H -2.4407 2.0236 3.2183
H 1.9987 -1.2825 -3.2718
H 3.4427 0.6382 -0.4549
H 2.0288 0.4754 -3.1004
H 0.1899 2.7766 2.2190
H -0.2455 -0.0595 2.5162
C 2.3701 -1.8904 -0.6204
H -2.6643 0.6558 -1.1221
O -0.7580 1.7548 0.0112
H 3.4609 -1.8934 -0.6266
C -0.5297 0.7441 0.6615
C -0.4663 2.0662 2.7165

Vibrational wavenumbers, cm⁻¹: 30, 47, 63, 69, 97, 123, 143, 175, 202, 227, 236, 258, 284, 297, 310, 341, 356, 363, 376, 397, 411, 437, 481, 492, 573, 689, 750, 765, 803, 826, 834, 847, 862, 917, 931, 948, 951, 960, 968, 983, 1001, 1037, 1050, 1053, 1066, 1086, 1111, 1136, 1142, 1150, 1181, 1208, 1228, 1234, 1248, 1272, 1288, 1300, 1325, 1373, 1390, 1401, 1403, 1404, 1415, 1422, 1430, 1474, 1476, 1487, 1487, 1492, 1494, 1513, 1515, 1518, 1525, 1541, 1666, 1728, 3021, 3021, 3024, 3029, 3032, 3079, 3081, 3096, 3097, 3100, 3102, 3104, 3113, 3135, 3143, 3147, 3152, 3229, 3245, 3511, 3600, 3654
Zero-point energy: 204.2 kcal/mol
Entropy at 298.15 K (vibrations below 60 cm^-1 counted as 60): 534.2 J/(mol K)
Rotational constants (GHz): 0.916, 0.469, 0.366